Calculated reaction energies (gas phase, 298.15 K, from a machine-learned potential, ±0.03 eV)

reaction: heat of reaction (eV) | ΔG (eV) | log10 K
CC(C)C1CCS1 + ClCl (chlorine) = CC(C)(Cl)C1CCS1 + Cl (hydrogen chloride): -1.435 | -1.378 | 23.3
CC(C)C1CCS1 + C (methane) = CC1CCS1 + CCC (propane): 0.235 | 0.157 | -2.7
CC(C)C1CCS1 + ClCl (chlorine) = CC(C)C1CC(Cl)S1 + Cl (hydrogen chloride): -1.315 | -1.293 | 21.9
CC(C)C1CCS1 + OO (hydrogen peroxide) = CC(C)C1CCS1=O + O (water): -2.351 | -2.296 | 38.8
CC(C)C1CCSCN1 + ClCl (chlorine) = CC(C)C1CC(Cl)SCN1 + Cl (hydrogen chloride): -1.248 | -1.228 | 20.8
CC(C)C1CCSCN1 + C (methane) = CC (ethane) + CCC1CCSCN1: 0.155 | 0.103 | -1.7
CC(C)C1CCSCN1 + OO (hydrogen peroxide) = CC(C)C1CCS(=O)CN1 + O (water): -2.206 | -2.157 | 36.5
CC(C)C1CCSCN1 + ClCl (chlorine) = CC(C)C1(Cl)CCSCN1 + Cl (hydrogen chloride): -1.383 | -1.329 | 22.5
CC(C)C1CNC1 + C (methane) = CC (ethane) + CCC1CNC1: 0.210 | 0.163 | -2.8
CC(C)C1CNC1 + C (methane) = CC1CNC1 + CCC (propane): 0.217 | 0.139 | -2.4
CC(C)C1CNC1 + ClCl (chlorine) = CC(C)C1(Cl)CNC1 + Cl (hydrogen chloride): -1.403 | -1.361 | 23.0
CC(C)C1CNC1 + ClCl (chlorine) = CC(C)C1CNC1Cl + Cl (hydrogen chloride): -1.543 | -1.511 | 25.5
CC(C)C1CNC1CN + C (methane) = CC (ethane) + CCC1CNC1CN: 0.212 | 0.163 | -2.7
CC(C)C1CNC1CN + ClCl (chlorine) = CC(C)(Cl)C1CNC1CN + Cl (hydrogen chloride): -1.434 | -1.403 | 23.7
CC(C)C1CNC1CN + ClCl (chlorine) = CC(C)C1(Cl)CNC1CN + Cl (hydrogen chloride): -1.290 | -1.240 | 21.0
CC(C)C1CNCOC1 + ClCl (chlorine) = CC(C)C1CNCOC1Cl + Cl (hydrogen chloride): -1.492 | -1.447 | 24.5
CC(C)C1CNCOC1 + C (methane) = CC1CNCOC1 + CCC (propane): 0.114 | 0.037 | -0.6
CC(C)C1CNCOC1 + ClCl (chlorine) = CC(C)C1(Cl)CNCOC1 + Cl (hydrogen chloride): -1.369 | -1.315 | 22.2
CC(C)C1CSCC1F + ClCl (chlorine) = CC(C)C1C(F)CSC1Cl + Cl (hydrogen chloride): -1.183 | -1.136 | 19.2
CC(C)C1CSCC1F + C (methane) = CC (ethane) + CCC1CSCC1F: 0.173 | 0.123 | -2.1
CC(C)C1CSCC1F + OO (hydrogen peroxide) = CC(C)C1CS(=O)CC1F + O (water): -2.238 | -2.181 | 36.9
CC(C)C1CSCC1F + C (methane) = CC1CSCC1F + CCC (propane): 0.161 | 0.091 | -1.5
CC(C)C1CSCO1 + C (methane) = CC (ethane) + CCC1CSCO1: 0.184 | 0.134 | -2.3
CC(C)C1CSCO1 + C (methane) = CC1CSCO1 + CCC (propane): 0.187 | 0.106 | -1.8
CC(C)C1CSCO1 + OO (hydrogen peroxide) = CC(C)C1CS(=O)CO1 + O (water): -2.215 | -2.161 | 36.5
CC(C)C1CSCO1 + ClCl (chlorine) = CC(C)C1(Cl)CSCO1 + Cl (hydrogen chloride): -1.473 | -1.423 | 24.1
CC(C)C1NCC1Br = CC(C)C1C=CN1 + Br (hydrogen bromide): 0.894 | 0.433 | -7.3
CC(C)C1NCC1Br + Cl (hydrogen chloride) = CC(C)C1NCC1Cl + Br (hydrogen bromide): 0.074 | 0.073 | -1.2
CC(C)C1NCC1Br + ClCl (chlorine) = CC(C)(Cl)C1NCC1Br + Cl (hydrogen chloride): -1.426 | -1.380 | 23.3
CC(C)C1NCC1Br + N (ammonia) = CC(C)C1NCC1N + Br (hydrogen bromide): 0.166 | 0.195 | -3.3
CC(C)C1NCCCS1 + C (methane) = CC1NCCCS1 + CCC (propane): 0.149 | 0.067 | -1.1
CC(C)C1NCCCS1 + ClCl (chlorine) = CC(C)(Cl)C1NCCCS1 + Cl (hydrogen chloride): -1.410 | -1.365 | 23.1
CC(C)C1NCCCS1 + OO (hydrogen peroxide) = CC(C)C1NCCCS1=O + O (water): -2.286 | -2.220 | 37.5
CC(C)C1NCCCS1 + ClCl (chlorine) = CC(C)C1NC(Cl)CCS1 + Cl (hydrogen chloride): -1.478 | -1.455 | 24.6
CC(C)C1OSCC1C + ClCl (chlorine) = CC(C)C1OSCC1(C)Cl + Cl (hydrogen chloride): -1.276 | -1.238 | 20.9
CC(C)C1OSCC1C + ClCl (chlorine) = CC(C)C1OSC(Cl)C1C + Cl (hydrogen chloride): -1.253 | -1.237 | 20.9
CC(C)C1OSCC1C + C (methane) = CC1CSOC1C + CCC (propane): 0.151 | 0.049 | -0.8
CC(C)C1OSCC1C + C (methane) = CC (ethane) + CCC1OSCC1C: 0.149 | 0.078 | -1.3
CC(C)C1SC1CN + C (methane) = CC(C)C1SC1C + CN (methylamine): 0.231 | 0.147 | -2.5
CC(C)C1SC1CN + ClCl (chlorine) = CC(C)C1SC1(Cl)CN + Cl (hydrogen chloride): -1.275 | -1.233 | 20.8
CC(C)C1SC1CN + ClCl (chlorine) = CC(C)C1SC1C(N)Cl + Cl (hydrogen chloride): -1.534 | -1.497 | 25.3
CC(C)C1SC1CN + OO (hydrogen peroxide) = CC(C)C1C(CN)S1=O + O (water): -2.136 | -2.097 | 35.4
CC(C)N1CCNC1 + ClCl (chlorine) = CC(CCl)N1CCNC1 + Cl (hydrogen chloride): -1.196 | -1.177 | 19.9
CC(C)N1CCNC1 + ClCl (chlorine) = CC(C)(Cl)N1CCNC1 + Cl (hydrogen chloride): -1.648 | -1.598 | 27.0
CC(C)N1CCNC1 + C (methane) = CC (ethane) + CCN1CCNC1: 0.212 | 0.166 | -2.8